# Geometry of C=CC/C=N/OC(=O)Cc1ccc(Cl)cc1, C12H12ClNO2 (computed, isolated molecules, Å, at the energy minimum)

Rotational constants (GHz): 0.620, 0.357, 0.258

28
C=CC/C=N/OC(=O)Cc1ccc(Cl)cc1
C 1.8601 1.6997 -0.1531
C 2.7463 0.9491 -0.8054
C 2.3950 -0.1873 -1.7309
C 0.9805 -0.1195 -2.1933
N 0.1431 -0.9665 -1.7472
O -1.1345 -0.7010 -2.3115
C -2.1693 -1.2216 -1.5868
O -3.2726 -1.1068 -2.0386
C -1.8516 -1.8390 -0.2462
C -1.3605 -0.8065 0.7415
C -0.2334 -1.0497 1.5219
C 0.2261 -0.1048 2.4307
C -0.4500 1.1011 2.5498
Cl 0.1377 2.3011 3.6518
C -1.5783 1.3675 1.7868
C -2.0290 0.4082 0.8870
H 0.7932 1.5433 -0.2494
H 2.1827 2.4861 0.5136
H 3.8049 1.1297 -0.6641
H 2.5626 -1.1431 -1.2320
H 3.0530 -0.1604 -2.6020
H 0.6640 0.6717 -2.8679
H -1.1004 -2.6155 -0.3669
H -2.7813 -2.2897 0.0959
H 0.3039 -1.9814 1.4069
H 1.1061 -0.2902 3.0283
H -2.0915 2.3116 1.8939
H -2.9067 0.6140 0.2872